**Reaction enthalpies from bond strengths (calculated, isolated molecules, 298.15 K, bond dissociation enthalpies in kcal/mol, from a machine-learned potential, ±0.5 kcal/mol)**

COc1coc(C=O)n1 + S (hydrogen sulfide) → COc1coc(S)n1 + C=O (formaldehyde); broken C-C in COc1coc(C=O)n1 102.9, S-H in S (hydrogen sulfide) 90.9; formed C-S in COc1coc(S)n1 93.6, C-H in C=O (formaldehyde) 88.1; ΔH 193.8 - 181.7 = 12.1 kcal/mol

COc1coc(CN)n1 + ClCl (chlorine) → COc1coc(C(N)Cl)n1 + Cl (hydrogen chloride); broken C-H in COc1coc(CN)n1 78.1, Cl-Cl in ClCl (chlorine) 57.8; formed C-Cl in COc1coc(C(N)Cl)n1 64.7, H-Cl in Cl (hydrogen chloride) 103.0; ΔH 135.9 - 167.7 = -31.8 kcal/mol

COc1coc(N)n1 + ClCl (chlorine) → Cl (hydrogen chloride) + COc1nc(N)oc1Cl; broken H-C in COc1coc(N)n1 114.8, Cl-Cl in ClCl (chlorine) 57.8; formed H-Cl in Cl (hydrogen chloride) 103.0, C-Cl in COc1nc(N)oc1Cl 93.9; ΔH 172.6 - 196.9 = -24.3 kcal/mol